## Computed tautomeric equilibria (gas phase, 298.15 K, ±3 kJ/mol)

tautomer A	tautomer B	ΔH (A to B) (kJ/mol)	ΔG (A to B) (kJ/mol)
CSc1cc(-c2ccccc2)nc(C(C)C)n1	CSC1=CC(c2ccccc2)=NC(=C(C)C)N1	105.9	101.0
CSc1cc(-c2ccccc2)nc(C(C)C)n1	CSC1=NC(=C(C)C)NC(c2ccccc2)=C1	89.1	84.5